Conformers (computed, isolated molecules, atoms numbered as in the SMILES, hydrogens last, ±0.4 kJ/mol)

**NN[C@@]1([N+](=O)[O-])SCN[C@]1(NCOC(F)(F)F)Oc1cnsn1**

conformer: shape, energy above the lowest (kJ/mol)
- 1: H24-N1-N2-C3 45°; N1-N2-C3-N4 -70°; N2-C3-N4-O5 -7°; N9-C10-N11-C12 -60°; C10-N11-C12-O13 -81°; hydrogen bond N2-H···N23 2.07 Å, 0.0
- 2: H24-N1-N2-C3 44°; N1-N2-C3-N4 -73°; N2-C3-N4-O5 0°; N9-C10-N11-C12 -57°; C10-N11-C12-O13 -75°; hydrogen bond N9-H···O6 2.29 Å; hydrogen bond N9-H···N23 2.25 Å, 19.3
- 3: H24-N1-N2-C3 80°; N1-N2-C3-N4 -77°; N2-C3-N4-O5 -70°; N9-C10-N11-C12 6°; C10-N11-C12-O13 71°; hydrogen bond N2-H···O13 2.20 Å; hydrogen bond N9-H···N23 2.24 Å; hydrogen bond N11-H···O5 2.27 Å, 22.6
- 4: H24-N1-N2-C3 165°; N1-N2-C3-N4 170°; N2-C3-N4-O5 -48°; N9-C10-N11-C12 -168°; C10-N11-C12-O13 -90°; hydrogen bond N2-H···O13 2.08 Å; hydrogen bond N9-H···N23 2.17 Å, 41.8
- 5: H24-N1-N2-C3 43°; N1-N2-C3-N4 169°; N2-C3-N4-O5 144°; N9-C10-N11-C12 -76°; C10-N11-C12-O13 66°, 44.4

**NN[C@@]12[C@@H](C[C@@H](CCO)OC[C@@H]1C(N)=O)C[C@@H]2C(=O)O**

- 1: H21-N1-N2-C3 -89°; N1-N2-C3-C4 -60°; C5-C6-C7-C8 -87°; C6-C7-C8-O9 64°; C7-C8-O9-H32 178°; hydrogen bond O20-H···O15 1.76 Å, 0.0
- 2: H21-N1-N2-C3 31°; N1-N2-C3-C4 -63°; C5-C6-C7-C8 -178°; C6-C7-C8-O9 174°; C7-C8-O9-H32 173°, 2.2
- 3: H21-N1-N2-C3 -99°; N1-N2-C3-C4 -65°; C5-C6-C7-C8 -177°; C6-C7-C8-O9 62°; C7-C8-O9-H32 -178°; hydrogen bond N1-H···O15 2.30 Å, 4.0
- 4: H21-N1-N2-C3 168°; N1-N2-C3-C4 -175°; C5-C6-C7-C8 -73°; C6-C7-C8-O9 74°; C7-C8-O9-H32 175°; hydrogen bond N1-H···O19 1.99 Å, 11.9
- 5: H21-N1-N2-C3 146°; N1-N2-C3-C4 -63°; C5-C6-C7-C8 -177°; C6-C7-C8-O9 174°; C7-C8-O9-H32 67°; hydrogen bond N2-H···O15 2.13 Å, 12.1

**NN[C@@]12[C@@H](C[C@H](CCO)OC[C@@H]1C(N)=O)C[C@@H]2C(=O)O**

- 1: H21-N1-N2-C3 80°; N1-N2-C3-C4 33°; C5-C6-C7-C8 177°; C6-C7-C8-O9 -61°; C7-C8-O9-H32 178°; hydrogen bond N1-H···O19 2.24 Å; hydrogen bond N14-H···O10 1.92 Å; hydrogen bond O20-H···O15 1.77 Å, 0.0
- 2: H21-N1-N2-C3 88°; N1-N2-C3-C4 165°; C5-C6-C7-C8 -76°; C6-C7-C8-O9 61°; C7-C8-O9-H32 172°; hydrogen bond N14-H···O10 1.96 Å, 5.6
- 3: H21-N1-N2-C3 80°; N1-N2-C3-C4 33°; C5-C6-C7-C8 72°; C6-C7-C8-O9 57°; C7-C8-O9-H32 69°; hydrogen bond N1-H···O19 2.24 Å; hydrogen bond N14-H···O10 1.93 Å; hydrogen bond O20-H···O15 1.77 Å, 5.8
- 4: H21-N1-N2-C3 149°; N1-N2-C3-C4 -75°; C5-C6-C7-C8 -59°; C6-C7-C8-O9 -69°; C7-C8-O9-H32 50°; hydrogen bond N2-H···O19 2.23 Å; hydrogen bond O9-H···O10 2.06 Å, 12.7
- 5: H21-N1-N2-C3 -94°; N1-N2-C3-C4 -78°; C5-C6-C7-C8 -58°; C6-C7-C8-O9 -69°; C7-C8-O9-H32 33°; hydrogen bond O9-H···O10 1.95 Å, 13.3

**NN[C@@]12[C@@H](C(=O)CC=O)NC[C@H](N)CC[C@@]1(Cl)NC[C@@H]2O**

- 1: H22-N1-N2-C3 -89°; N1-N2-C3-C4 114°; C3-C4-C5-O6 43°; C4-C5-C7-C8 69°; C5-C7-C8-O9 -98°; hydrogen bond N2-H···N10 2.10 Å, 0.0
- 2: H22-N1-N2-C3 120°; N1-N2-C3-C4 174°; C3-C4-C5-O6 133°; C4-C5-C7-C8 101°; C5-C7-C8-O9 -136°; hydrogen bond N10-H···O6 1.96 Å, 3.5
- 3: H22-N1-N2-C3 -90°; N1-N2-C3-C4 172°; C3-C4-C5-O6 31°; C4-C5-C7-C8 -51°; C5-C7-C8-O9 110°; hydrogen bond N2-H···O6 2.04 Å, 13.0
- 4: H22-N1-N2-C3 164°; N1-N2-C3-C4 96°; C3-C4-C5-O6 52°; C4-C5-C7-C8 59°; C5-C7-C8-O9 130°; hydrogen bond N1-H···O6 2.24 Å; hydrogen bond N2-H···N10 2.09 Å, 14.6
- 5: H22-N1-N2-C3 155°; N1-N2-C3-C4 169°; C3-C4-C5-O6 -7°; C4-C5-C7-C8 161°; C5-C7-C8-O9 128°; hydrogen bond N2-H···O6 2.01 Å, 18.7

**NN[C@@]12[C@@H](O)CN[C@@]1(Cl)CC[C@@H](N)CN[C@H]2C(=O)CC=O**

- 1: H22-N1-N2-C3 160°; N1-N2-C3-C4 77°; C3-C4-O5-H26 -85°; C11-C12-N13-H35 51°; N15-C16-C17-O18 174°; hydrogen bond N1-H···O5 2.26 Å; hydrogen bond O5-H···O18 1.88 Å, 0.0
- 2: H22-N1-N2-C3 -82°; N1-N2-C3-C4 76°; C3-C4-O5-H26 -83°; C11-C12-N13-H35 -179°; N15-C16-C17-O18 177°; hydrogen bond N1-H···O5 2.22 Å; hydrogen bond O5-H···O18 1.90 Å, 5.4
- 3: H22-N1-N2-C3 81°; N1-N2-C3-C4 58°; C3-C4-O5-H26 40°; C11-C12-N13-H35 -176°; N15-C16-C17-O18 24°; hydrogen bond N2-H···N15 2.20 Å; hydrogen bond N15-H···O18 2.14 Å, 25.0
- 4: H22-N1-N2-C3 90°; N1-N2-C3-C4 53°; C3-C4-O5-H26 43°; C11-C12-N13-H35 -53°; N15-C16-C17-O18 59°; hydrogen bond N1-H···O18 2.11 Å; hydrogen bond N2-H···N13 2.09 Å, 28.1
- 5: H22-N1-N2-C3 145°; N1-N2-C3-C4 -73°; C3-C4-O5-H26 26°; C11-C12-N13-H35 94°; N15-C16-C17-O18 24°; hydrogen bond N2-H···N15 2.14 Å; hydrogen bond N15-H···O18 2.14 Å, 32.5

**NN[C@@]12[C@H](O)CN[C@@]1(Cl)CC[C@@H](N)CN[C@@H]2C(=O)CC=O**

- 1: H22-N1-N2-C3 -150°; N1-N2-C3-C4 68°; C3-C4-O5-H26 -63°; C11-C12-N13-H35 -61°; N15-C16-C17-O18 -7°; hydrogen bond N2-H···N13 2.06 Å; hydrogen bond N15-H···O18 2.06 Å, 0.0
- 2: H22-N1-N2-C3 87°; N1-N2-C3-C4 -46°; C3-C4-O5-H26 81°; C11-C12-N13-H35 -178°; N15-C16-C17-O18 -104°; hydrogen bond N1-H···N7 2.09 Å; hydrogen bond O5-H···O18 1.88 Å, 7.3
- 3: H22-N1-N2-C3 158°; N1-N2-C3-C4 -30°; C3-C4-O5-H26 -142°; C11-C12-N13-H35 62°; N15-C16-C17-O18 -179°; hydrogen bond N2-H···O18 2.13 Å, 10.3
- 4: H22-N1-N2-C3 99°; N1-N2-C3-C4 -171°; C3-C4-O5-H26 -60°; C11-C12-N13-H35 -59°; N15-C16-C17-O18 2°; hydrogen bond N15-H···O18 2.08 Å, 11.7
- 5: H22-N1-N2-C3 22°; N1-N2-C3-C4 62°; C3-C4-O5-H26 -71°; C11-C12-N13-H35 -60°; N15-C16-C17-O18 166°; hydrogen bond N1-H···O18 1.96 Å, 25.8